Bonds broken and formed, computed (gas phase, 298.15 K, bond dissociation enthalpies in kcal/mol, machine-learned potential, ±0.5 kcal/mol)

CC(CO)CC(N)=O + N -> NCO + CCCC(N)=O
Broken: C-C in CC(CO)CC(N)=O 87.6, N-H in N 107.2
Formed: C-N in NCO 88.1, C-H in CCCC(N)=O 98.8
ΔH = 194.8 - 186.9 = 7.9 kcal/mol

CC(CO)CC1CC1 + OO -> O + CC(CC1CC1)C(O)O
Broken: H-C in CC(CO)CC1CC1 95.6, O-O in OO 50.1
Formed: H-O in O 118.6, C-O in CC(CC1CC1)C(O)O 100.4
ΔH = 145.7 - 219.0 = -73.3 kcal/mol